Proton affinities (computed, gas phase, 298.15 K, machine-learned potential, ±3 kJ/mol)

**C=Cc1c(C(C)=O)ccc(C)c1OC(F)(F)F**

| ion formed | atom | proton affinity (kJ/mol) |
| --- | --- | --- |
| C=Cc1c(C(C)=[OH+])ccc(C)c1OC(F)(F)F | O | 878.4 |
| C=Cc1c(C(C)=O)ccc(C)c1[OH+]C(F)(F)F | O | 738.7 |

**C=Cc1c(CC(S)c2nnon2)nc(SC)c2ccccc12**

| ion formed | atom | proton affinity (kJ/mol) |
| --- | --- | --- |
| C=Cc1c(CC(S)c2nnon2)[nH+]c(SC)c2ccccc12 | N | 955.7 |
| C=Cc1c(CC(S)c2nnon2)nc([SH+]C)c2ccccc12 | S | 846.9 |

**C=Cc1c(Cl)sc(C(C)=O)c1C(N)=O**

| ion formed | atom | proton affinity (kJ/mol) |
| --- | --- | --- |
| C=Cc1c(Cl)sc(C(C)=O)c1C(N)=[OH+] | O | 943.0 |

**C=Cc1c(F)cc(P(C)C)cc1COc1ccccc1**

| ion formed | atom | proton affinity (kJ/mol) |
| --- | --- | --- |
| C=Cc1c(F)cc([PH+](C)C)cc1COc1ccccc1 | P | 968.5 |
| C=Cc1c(F)cc(P(C)C)cc1C[OH+]c1ccccc1 | O | 834.1 |